Electron affinities of radicals (computed, gas phase, 298.15 K, ±2 kJ/mol)

{"radical": "[CH2]S(=O)C(O)C=CCN", "anion": "[CH2-]S(=O)C(O)C=CCN", "electron_affinity_kj_per_mol": 207.8}
{"radical": "CS(=O)[C](O)C=CCN", "anion": "CS(=O)[C-](O)C=CCN", "electron_affinity_kj_per_mol": 124.3}
{"radical": "CS(=O)C(O)C=CC[NH]", "anion": "CS(=O)C(O)C=CC[NH-]", "electron_affinity_kj_per_mol": 134.4}
{"radical": "O=C[CH]C(=O)c1cccc(S)c1", "anion": "O=C[CH-]C(=O)c1cccc(S)c1", "electron_affinity_kj_per_mol": 303.8}
{"radical": "O=CCC(=O)c1cccc([S])c1", "anion": "O=CCC(=O)c1cccc([S-])c1", "electron_affinity_kj_per_mol": 277.2}